Proton affinities of O=Cc1cccc2cc(O)[nH]c12, computed (isolated molecules, 298.15 K, from a machine-learned potential, ±0.5 kcal/mol)

{"ion_formed": "Oc1cc2cccc(C=[OH+])c2[nH]1", "atom": "O", "proton_affinity_kcal_per_mol": 208.2}
{"ion_formed": "O=Cc1cccc2cc([OH2+])[nH]c12", "atom": "O", "proton_affinity_kcal_per_mol": 169.3}